Geometry (computed, gas phase, Å, at the energy minimum)

31
C13H18
H 1.7176 -1.2983 -3.1136
H -2.8137 -3.1936 4.0164
C -1.6053 0.0021 1.1521
C 1.8480 1.7467 -2.4956
C 0.3790 -0.9411 -0.0439
C -2.1876 -2.3428 3.7902
C 0.1110 1.5200 0.1421
C -2.6293 -1.3349 3.0397
H 1.7973 0.8066 -4.4690
C 1.0839 0.5311 -1.9230
H -1.1857 -2.3371 4.1996
H 1.2727 2.6128 -2.8148
H -1.0969 -2.1252 0.8475
H 1.9541 0.4798 0.0026
C -0.7574 -1.1194 0.6311
C -1.8262 -0.1274 2.6741
C 2.4250 0.8101 -3.5795
C -1.0240 1.3430 0.8189
H -3.6389 -1.3772 2.6418
H -1.5736 2.2090 1.1719
H -2.5978 -0.0672 0.6872
H -2.3467 0.7714 3.0173
C 0.9388 0.3998 -0.4099
H 0.9399 -1.8080 -0.3755
C 2.0902 -0.3833 -2.6583
H 2.6261 2.0691 -1.8012
H 0.4637 2.5270 -0.0500
H 2.9322 -0.6244 -2.0067
H 0.0981 0.4545 -2.3880
H -0.8559 -0.1542 3.1734
H 3.4615 0.9509 -3.8769
SMILES: C=CC[C@@H]1C=C[C@@H](C2CCC2)C=C1